Distorted molecules: calculated positions (bohr) and forces (hartree/bohr, ±0.00018); atoms in the order of the SMILES, hydrogens last

CCC(=O)/C=C(/O)c1ccc([N+](=O)[O-])cc1

Energy above the relaxed shape: 0.0524 hartree

atom x y z Fx Fy Fz
C1 8.093 0.571 1.644 0.0004 0.0004 0.0004
C2 5.826 1.797 2.893 0.0000 0.0003 -0.0007
C3 3.333 0.976 1.747 0.0002 -0.0008 -0.0014
O4 3.250 -0.534 0.016 -0.0009 0.0003 0.0015
C5 1.091 2.133 2.937 -0.0006 -0.0010 -0.0005
C6 -1.360 1.736 2.354 0.0050 0.0034 -0.0048
O7 -3.242 2.702 3.807 -0.0007 -0.0011 -0.0016
C8 -2.425 0.298 0.216 -0.0514 -0.0277 0.0760
C9 -1.813 0.342 -2.162 0.1813 0.1440 -0.0356
C10 -2.593 -0.711 -4.224 -0.0569 -0.0587 -0.0548
C11 -4.607 -2.306 -3.719 -0.0107 -0.0112 -0.0117
N12 -5.779 -3.688 -5.822 -0.0031 -0.0025 0.0016
O13 -7.568 -5.065 -5.332 -0.0002 -0.0004 -0.0010
O14 -4.895 -3.376 -7.932 0.0008 0.0007 0.0001
C15 -5.577 -2.629 -1.309 -0.0010 -0.0006 -0.0003
C16 -4.483 -1.293 0.661 -0.0094 -0.0047 0.0173
H17 8.151 1.014 -0.361 -0.0001 0.0001 -0.0002
H18 8.003 -1.474 1.818 0.0000 -0.0003 0.0000
H19 9.838 1.230 2.513 -0.0003 -0.0002 -0.0001
H20 5.760 1.371 4.913 -0.0001 -0.0001 0.0003
H21 5.916 3.858 2.763 0.0002 0.0001 0.0000
H22 1.477 3.336 4.554 -0.0003 -0.0004 -0.0002
H23 -2.513 3.519 5.258 0.0002 -0.0004 -0.0004
H24 0.080 1.834 -2.578 -0.0549 -0.0424 0.0122
H25 -1.912 -0.512 -6.132 0.0040 0.0044 0.0039
H26 -7.154 -3.885 -1.011 0.0004 0.0004 -0.0002
H27 -5.218 -1.485 2.555 -0.0020 -0.0016 0.0001

Bond to hydrogen, length, relaxed length, force on H away from its neighbour:
C1–H17 2.054 2.054 0.0002
C1–H18 2.054 2.054 0.0003
C1–H19 2.058 2.058 -0.0004
C2–H20 2.065 2.065 0.0003
C2–H21 2.067 2.067 0.0001
C5–H22 2.052 2.052 -0.0004
O7–H23 1.818 1.818 -0.0004
C9–H24 2.446 2.037 -0.0704
C10–H25 2.036 2.036 -0.0019
C15–H26 2.038 2.038 -0.0006
C16–H27 2.041 2.041 0.0010

O=C(CC(F)(F)F)NC[SiH3]

Energy above the relaxed shape: 0.0490 hartree

atom x y z Fx Fy Fz
O1 -0.718 -4.365 -0.244 0.0499 0.1386 0.0681
C2 0.163 -2.024 0.922 -0.0474 -0.0988 -0.0529
C3 2.746 -1.894 2.185 -0.0078 -0.0102 -0.0052
C4 4.442 0.173 1.217 0.0019 0.0013 -0.0044
F5 3.593 2.490 1.860 -0.0009 -0.0001 0.0003
F6 4.644 0.138 -1.295 -0.0002 0.0003 0.0015
F7 6.765 -0.038 2.176 -0.0019 -0.0006 0.0004
N8 -1.243 0.110 1.035 0.0045 -0.0305 -0.0093
C9 -3.683 0.278 -0.234 -0.0027 -0.0002 0.0003
Si10 -3.384 1.862 -3.414 0.0005 -0.0002 -0.0019
H11 3.678 -3.687 1.831 0.0003 -0.0003 0.0004
H12 2.548 -1.632 4.219 -0.0009 -0.0005 -0.0005
H13 -0.441 1.696 1.698 0.0023 0.0009 0.0015
H14 -4.374 -1.646 -0.469 0.0016 -0.0006 0.0000
H15 -5.012 1.275 0.983 0.0007 0.0007 0.0003
H16 -2.415 4.450 -3.023 0.0000 0.0002 0.0002
H17 -1.580 0.434 -4.981 -0.0002 0.0002 0.0003
H18 -5.876 1.988 -4.660 0.0002 -0.0002 0.0009

Bond to hydrogen, length, relaxed length, force on H away from its neighbour:
C3–H11 2.052 2.052 0.0003
C3–H12 2.060 2.060 -0.0005
N8–H13 1.897 1.897 0.0022
C9–H14 2.058 2.058 0.0000
C9–H15 2.059 2.059 0.0001
Si10–H16 2.791 2.791 0.0002
Si10–H17 2.784 2.784 -0.0004
Si10–H18 2.789 2.789 -0.0006

CC(=O)CC(=O)/C=C/[N+](=O)[O-]

Energy above the relaxed shape: 0.0778 hartree

atom x y z Fx Fy Fz
C1 -2.186 -3.899 -2.932 0.0021 -0.0098 0.0374
C2 -0.431 -1.919 -2.431 0.1271 0.0443 -0.0129
O3 2.012 -2.185 -2.516 -0.1001 0.0081 0.0083
C4 -1.513 0.763 -1.926 0.1166 0.0020 0.0263
C5 -1.990 1.064 0.769 -0.1182 -0.0046 0.0690
O6 -4.371 0.687 1.585 0.1178 0.0169 -0.0321
C7 0.006 1.851 2.652 -0.1356 -0.0246 -0.0047
C8 2.266 1.870 2.079 0.1712 0.0050 -0.0630
N9 4.340 2.469 3.864 -0.0567 0.0077 0.0859
O10 6.452 2.568 3.112 0.0254 0.0003 -0.0172
O11 3.681 2.832 6.204 0.0151 -0.0091 -0.0608
H12 -1.201 -5.619 -2.913 0.0081 -0.0262 0.0032
H13 -3.592 -3.732 -1.484 -0.0149 -0.0080 0.0061
H14 -2.994 -3.649 -4.669 -0.0254 0.0091 -0.0458
H15 -3.026 1.159 -2.900 -0.0903 0.0101 -0.0493
H16 -0.143 2.343 -2.481 -0.0078 -0.0299 0.0043
H17 -0.594 2.058 4.516 -0.0110 0.0077 0.0275
H18 3.276 1.535 0.235 -0.0235 0.0009 0.0179

Bond to hydrogen, length, relaxed length, force on H away from its neighbour:
C1–H12 1.982 2.051 0.0268
C1–H13 2.025 2.060 0.0140
C1–H14 1.932 2.062 0.0530
C4–H15 1.842 2.055 0.1024
C4–H16 2.164 2.054 -0.0279
C7–H17 1.969 2.043 0.0302
C8–H18 2.129 2.037 -0.0268

CSC[C@H](N)c1ccco1

Energy above the relaxed shape: 0.0379 hartree

atom x y z Fx Fy Fz
C1 -4.452 -0.495 -0.009 -0.0039 0.0235 -0.0269
S2 -3.395 2.976 -1.895 -0.0286 -0.0751 0.0364
C3 -1.087 3.536 0.469 0.0141 0.0268 -0.0059
C4 1.547 2.495 -0.122 0.0011 -0.0005 -0.0007
N5 2.248 3.224 -2.673 0.0022 -0.0004 0.0007
C6 1.698 -0.288 0.341 -0.0005 -0.0005 -0.0003
C7 2.170 -2.308 -1.168 0.0002 0.0001 -0.0002
C8 1.943 -4.505 0.401 0.0001 -0.0006 -0.0003
C9 1.357 -3.648 2.738 -0.0004 -0.0004 0.0005
O10 1.201 -1.080 2.745 0.0002 0.0006 -0.0005
H11 -6.124 -1.190 -0.982 0.0012 0.0037 -0.0023
H12 -4.929 -0.120 1.955 0.0035 0.0112 -0.0033
H13 -2.970 -1.914 -0.116 0.0050 0.0082 -0.0050
H14 -1.608 3.133 2.419 -0.0069 -0.0027 -0.0049
H15 -1.038 5.575 0.203 0.0130 0.0056 0.0119
H16 2.849 3.429 1.185 -0.0003 -0.0003 0.0002
H17 0.986 2.479 -3.906 0.0000 0.0001 -0.0001
H18 3.976 2.540 -3.120 0.0000 0.0003 0.0005
H19 2.599 -2.249 -3.153 0.0000 0.0001 0.0001
H20 2.192 -6.448 -0.142 -0.0001 0.0004 0.0002
H21 1.021 -4.565 4.519 0.0001 0.0001 -0.0001

Bond to hydrogen, length, relaxed length, force on H away from its neighbour:
C1–H11 2.056 2.056 -0.0011
C1–H12 2.056 2.056 -0.0019
C1–H13 2.055 2.055 -0.0018
C3–H14 2.058 2.058 -0.0024
C3–H15 2.057 2.057 0.0043
C4–H16 2.068 2.068 -0.0002
N5–H17 1.915 1.915 0.0000
N5–H18 1.911 1.911 -0.0002
C7–H19 2.032 2.032 -0.0001
C8–H20 2.033 2.033 -0.0004
C9–H21 2.031 2.031 -0.0001

C#C[C@H](Cl)Cc1ccc(Cl)cc1

Energy above the relaxed shape: 0.0109 hartree

atom x y z Fx Fy Fz
C1 0.560 -0.225 6.116 -0.0036 -0.0074 -0.0078
C2 -0.318 -1.602 4.528 0.0080 0.0180 0.0142
C3 -1.338 -3.140 2.581 -0.0156 -0.0253 0.0002
Cl4 -1.731 -6.330 3.773 0.0027 -0.0026 0.0012
C5 0.124 -3.240 0.191 0.0433 0.0107 -0.0073
C6 0.273 -0.692 -1.106 0.0097 -0.0054 0.0143
C7 -1.651 0.073 -2.696 -0.0087 0.0112 -0.0125
C8 -1.704 2.485 -3.826 0.0038 -0.0234 0.0077
C9 0.270 4.055 -3.325 0.0179 0.0209 0.0102
Cl10 0.312 7.106 -4.673 0.0011 -0.0124 0.0054
C11 2.216 3.360 -1.659 0.0226 0.0093 0.0011
C12 2.297 0.953 -0.555 -0.0491 0.0262 -0.0384
H13 1.330 0.954 7.516 0.0032 0.0052 0.0065
H14 -3.227 -2.676 2.093 -0.0185 0.0124 0.0021
H15 -0.639 -4.615 -1.057 -0.0108 -0.0122 -0.0089
H16 2.053 -3.876 0.680 -0.0067 0.0022 -0.0046
H17 -3.184 -1.195 -3.171 0.0001 -0.0029 0.0034
H18 -3.169 3.063 -5.078 -0.0088 0.0006 -0.0056
H19 3.775 4.735 -1.294 -0.0170 -0.0136 -0.0035
H20 3.726 0.495 0.693 0.0265 -0.0115 0.0224

Bond to hydrogen, length, relaxed length, force on H away from its neighbour:
C1–H13 1.986 2.006 0.0089
C3–H14 2.005 2.055 0.0198
C5–H15 2.008 2.057 0.0180
C5–H16 2.089 2.057 -0.0079
C7–H17 2.045 2.045 0.0009
C8–H18 2.012 2.040 0.0101
C11–H19 2.111 2.042 -0.0220
C12–H20 1.952 2.043 0.0364

O=C(O)/C=C/c1ccco1

Energy above the relaxed shape: 0.0058 hartree

atom x y z Fx Fy Fz
O1 -3.708 5.545 -0.005 0.0003 0.0003 0.0001
C2 -4.298 3.431 -0.621 -0.0002 -0.0002 -0.0003
O3 -6.633 2.853 -1.474 -0.0004 0.0004 0.0002
C4 -2.657 1.190 -0.561 -0.0013 -0.0027 -0.0009
C5 -0.251 1.427 0.196 -0.0237 -0.0661 -0.0195
C6 1.537 -0.607 0.340 -0.0008 -0.0009 -0.0003
C7 4.012 -0.665 1.072 -0.0006 -0.0004 -0.0003
C8 4.820 -3.225 0.828 0.0000 0.0004 -0.0001
C9 2.784 -4.525 -0.032 -0.0005 0.0007 0.0001
O10 0.768 -2.971 -0.341 0.0009 -0.0002 0.0002
H11 -7.580 4.413 -1.446 0.0003 -0.0003 -0.0001
H12 -3.448 -0.601 -1.138 0.0000 0.0006 0.0000
H13 0.370 3.128 0.703 0.0256 0.0690 0.0208
H14 5.099 0.932 1.702 0.0001 0.0001 0.0001
H15 6.656 -3.994 1.231 0.0001 -0.0001 0.0001
H16 2.474 -6.476 -0.495 0.0000 -0.0004 -0.0001

Bond to hydrogen, length, relaxed length, force on H away from its neighbour:
O3–H11 1.825 1.825 -0.0004
C4–H12 2.041 2.041 -0.0005
C5–H13 1.880 2.044 0.0765
C7–H14 2.032 2.032 0.0002
C8–H15 2.031 2.031 0.0001
C9–H16 2.029 2.029 0.0004